# CaO2H2 clusters (±0.05 eV), computed

| isomer | shape | neighbours per atom | relative energy (eV) |
| --- | --- | --- | --- |
| A | straight | 1.6 | 0.0 |
| B | long | 2.0 | 4.9 |
| C | flat | 1.6 | 5.4 |
| D | long | 2.4 | 5.6 |
| E | long | 1.6 | 6.5 |
| F | flattened | 2.0 | 6.5 |
| G | long | 1.6 | 7.7 |

Isomer A (Å):
O (0.59, -0.92, 1.86); Ca (1.37, -2.77, 2.18); H (2.52, -5.48, 2.63); H (0.22, -0.06, 1.72); O (2.15, -4.62, 2.49)

Neighbours:
Ca: 1 with 2 O
H: 2 with 1 O
O: 2 with 1 Ca and 1 H

Isomer B (Å):
O (-0.66, -0.91, 3.09); O (0.38, -1.98, 3.28); Ca (0.38, -1.05, 1.23); H (1.31, -0.24, -0.40); H (0.74, -1.73, 4.13)

Neighbours:
Ca: 1 with 1 H and 2 O
H: 1 with 1 Ca, 1 with 1 O
O: 1 with 1 Ca and 1 O, 1 with 1 Ca and 1 H and 1 O

Isomer C (Å):
Ca (-0.75, 0.91, 0.76); H (2.00, -0.84, -1.23); O (0.44, -0.18, -0.42); O (1.08, -1.08, -1.34); H (-2.01, 2.01, 1.93)

Neighbours:
Ca: 1 with 1 H and 1 O
H: 1 with 1 O, 1 with 1 Ca
O: 1 with 1 Ca and 1 O, 1 with 1 H and 1 O